# Calculated reaction energies (gas phase, 298.15 K, from a machine-learned potential, ±0.7 kcal/mol)

reaction	ΔH (kcal/mol)	ΔG (kcal/mol)
CC(C)=O (acetone) + OCC(O)Cc1ccccc1 ⇌ CC(=O)C(O)C(O)Cc1ccccc1 + C (methane)	-7.9	-4.3
CC(=O)C(O)C(O)Cc1ccc(Cl)cc1 + Cl (hydrogen chloride) ⇌ CC(=O)C(O)C(O)Cc1ccccc1 + ClCl (chlorine)	27.8	27.1
CC(=NO)C(O)C(O)Cc1ccccc1 + O (water) ⇌ CC(=O)C(O)C(O)Cc1ccccc1 + NO (hydroxylamine)	7.7	6.3
CC(=O)C(C)O + OCCc1ccccc1 ((2-hydroxyethyl)benzene) ⇌ CC(=O)C(O)C(O)Cc1ccccc1 + C (methane)	-8.7	-5.5
O=[N+]([O-])c1ccc(C(=S)CS(=O)(=O)CCl)cc1 + Cl (hydrogen chloride) ⇌ CS(=O)(=O)CC(=S)c1ccc([N+](=O)[O-])cc1 + ClCl (chlorine)	22.6	21.6
CCS(C)(=O)=O + O=[N+]([O-])c1ccc(C=S)cc1 ⇌ CS(=O)(=O)CC(=S)c1ccc([N+](=O)[O-])cc1 + C (methane)	-3.3	0.1
CS(=O)(=O)CC=S + Cc1ccc([N+](=O)[O-])cc1 ⇌ CS(=O)(=O)CC(=S)c1ccc([N+](=O)[O-])cc1 + C (methane)	-6.9	-2.7
CS(=O)(=O)CC(=S)c1ccc(N)cc1 + 2 O (water) ⇌ CS(=O)(=O)CC(=S)c1ccc([N+](=O)[O-])cc1 + 3 [H][H] (hydrogen)	114.2	110.9
CC(C)c1nc(CO)ccc1[N+](=O)[O-] + O (water) ⇌ CC(C)c1cccc(CO)n1 + O[N+](=O)[O-] (nitric acid)	25.6	24.0
CC(C)c1cc(Cl)cc(CO)n1 + Cl (hydrogen chloride) ⇌ CC(C)c1cccc(CO)n1 + ClCl (chlorine)	29.4	28.8
CC(C)c1ccc([N+](=O)[O-])c(CO)n1 + O (water) ⇌ CC(C)c1cccc(CO)n1 + O[N+](=O)[O-] (nitric acid)	27.1	25.0
CC(C)c1ccc(Cl)c(CO)n1 + Cl (hydrogen chloride) ⇌ CC(C)c1cccc(CO)n1 + ClCl (chlorine)	28.9	28.1
COC(=O)C(Br)C[SiH3] + O (water) ⇌ O=C(O)C(Br)C[SiH3] + CO (methanol)	6.0	4.8
O=C(O)C(Cl)C[SiH3] + Br (hydrogen bromide) ⇌ O=C(O)C(Br)C[SiH3] + Cl (hydrogen chloride)	-2.5	-2.4
CC(Br)C(=O)O + C[SiH3] ⇌ O=C(O)C(Br)C[SiH3] + C (methane)	0.6	1.8
O=C(O)C=C[SiH3] + Br (hydrogen bromide) ⇌ O=C(O)C(Br)C[SiH3]	-12.2	-2.3
NC(=O)C1CCCC1(Cl)C(N)=O + Cl (hydrogen chloride) ⇌ NC(=O)C1CCCC1C(N)=O + ClCl (chlorine)	29.4	28.8
N (ammonia) + NC(=O)C1CCCC1C(=O)O ⇌ NC(=O)C1CCCC1C(N)=O + O (water)	-2.2	-2.1
NC(=O)C1CC(Cl)CC1C(N)=O + Cl (hydrogen chloride) ⇌ NC(=O)C1CCCC1C(N)=O + ClCl (chlorine)	31.5	30.3
CC1CCCC1C(N)=O + NC=O (formamide) ⇌ NC(=O)C1CCCC1C(N)=O + C (methane)	-12.1	-8.2
CC(Cl)COC(=O)NCC(=O)O + Cl (hydrogen chloride) ⇌ CCCOC(=O)NCC(=O)O + ClCl (chlorine)	31.0	30.8
CCCOC(=O)O + NCC(=O)O (glycine) ⇌ CCCOC(=O)NCC(=O)O + O (water)	-7.1	-4.8
CCCOC(=O)NCC + O=CO (formic acid) ⇌ CCCOC(=O)NCC(=O)O + C (methane)	-8.2	-5.5
CCCOC(=O)NC + O=C=O (carbon dioxide) ⇌ CCCOC(=O)NCC(=O)O	6.2	18.2
OCCC(Br)C1CC1 ⇌ OCC=CC1CC1 + Br (hydrogen bromide)	19.4	8.4
OCC(O)CC1CC1 ⇌ OCC=CC1CC1 + O (water)	12.7	0.6
C=CC1CC1 (vinylcyclopropane) + CCO (ethanol) ⇌ OCC=CC1CC1 + C (methane)	-4.4	-2.7
OCCCC1CC1 ⇌ OCC=CC1CC1 + [H][H] (hydrogen)	28.5	19.3
CC (ethane) + O=[N+]([O-])CCCF ⇌ CC(F)CC[N+](=O)[O-] + C (methane)	-7.9	-6.8
CC(F)CCN + 2 O (water) ⇌ CC(F)CC[N+](=O)[O-] + 3 [H][H] (hydrogen)	102.6	99.3
CC(F)C(Cl)C[N+](=O)[O-] + Cl (hydrogen chloride) ⇌ CC(F)CC[N+](=O)[O-] + ClCl (chlorine)	26.8	26.3
O=[N+]([O-])CCC(F)CCl + Cl (hydrogen chloride) ⇌ CC(F)CC[N+](=O)[O-] + ClCl (chlorine)	25.4	24.5